# Conformers, computed (gas phase, atoms numbered as in the SMILES, hydrogens last, machine-learned potential, ±0.4 kJ/mol)

## O=C(OC(F)(F)F)[C@]1(NO)CS[C@H]2CC[C@H](C(F)(F)F)C[C@]2(Br)C1

conformer: shape | relative energy (kJ/mol)
- 1: O1-C2-O3-C4 1°; C2-O3-C4-F5 179°; O1-C2-C8-N9 142°; C2-C8-N9-O10 -60°; C8-N9-O10-H26 127°; C2 on C8 equatorial; N9 on C8 axial; C14 on C13 equatorial; C21 on C22 equatorial; Br23 on C22 axial; S12 on C13 equatorial; C17 on C16 equatorial; Br23 on C22 axial; C24 on C22 equatorial | 0.00
- 2: O1-C2-O3-C4 -1°; C2-O3-C4-F5 -61°; O1-C2-C8-N9 -148°; C2-C8-N9-O10 65°; C8-N9-O10-H26 -124°; C2 on C8 equatorial; N9 on C8 axial; C14 on C13 equatorial; C21 on C22 equatorial; Br23 on C22 axial; S12 on C13 equatorial; C17 on C16 equatorial; Br23 on C22 axial; C24 on C22 equatorial | 0.48
- 3: O1-C2-O3-C4 -1°; C2-O3-C4-F5 -180°; O1-C2-C8-N9 -138°; C2-C8-N9-O10 56°; C8-N9-O10-H26 115°; C2 on C8 equatorial; N9 on C8 axial; C14 on C13 equatorial; C21 on C22 equatorial; Br23 on C22 axial; S12 on C13 equatorial; C17 on C16 equatorial; Br23 on C22 axial; C24 on C22 equatorial | 6.16
- 4: O1-C2-O3-C4 1°; C2-O3-C4-F5 180°; O1-C2-C8-N9 30°; C2-C8-N9-O10 65°; C8-N9-O10-H26 114°; C2 on C8 equatorial; N9 on C8 axial; C14 on C13 equatorial; C21 on C22 equatorial; Br23 on C22 axial; S12 on C13 equatorial; C17 on C16 equatorial; Br23 on C22 axial; C24 on C22 equatorial | 9.62

## O=C(OC(F)(F)F)[C@]1(NO)CS[C@@H]2CC[C@@H](C(F)(F)F)C[C@]2(Br)C1

- 1: O1-C2-O3-C4 1°; C2-O3-C4-F5 179°; O1-C2-C8-N9 143°; C2-C8-N9-O10 -61°; C8-N9-O10-H26 127°; C2 on C8 equatorial; N9 on C8 axial; C14 on C13 axial; C21 on C22 equatorial; Br23 on C22 axial; S12 on C13 equatorial; C17 on C16 equatorial; Br23 on C22 equatorial; C24 on C22 axial | 0.00
- 2: O1-C2-O3-C4 -2°; C2-O3-C4-F5 -61°; O1-C2-C8-N9 -6°; C2-C8-N9-O10 -68°; C8-N9-O10-H26 108°; C2 on C8 equatorial; N9 on C8 axial; C14 on C13 axial; C21 on C22 equatorial; Br23 on C22 axial; S12 on C13 equatorial; C17 on C16 equatorial; Br23 on C22 equatorial; C24 on C22 axial | 1.60
- 3: O1-C2-O3-C4 0°; C2-O3-C4-F5 -180°; O1-C2-C8-N9 -137°; C2-C8-N9-O10 57°; C8-N9-O10-H26 115°; C2 on C8 equatorial; N9 on C8 axial; C14 on C13 axial; C21 on C22 equatorial; Br23 on C22 axial; S12 on C13 equatorial; C17 on C16 equatorial; Br23 on C22 equatorial; C24 on C22 axial | 5.96
- 4: O1-C2-O3-C4 2°; C2-O3-C4-F5 61°; O1-C2-C8-N9 28°; C2-C8-N9-O10 66°; C8-N9-O10-H26 114°; C2 on C8 equatorial; N9 on C8 axial; C14 on C13 axial; C21 on C22 equatorial; Br23 on C22 axial; S12 on C13 equatorial; C17 on C16 equatorial; Br23 on C22 equatorial; C24 on C22 axial | 9.60
- 5: O1-C2-O3-C4 1°; C2-O3-C4-F5 -61°; O1-C2-C8-N9 119°; C2-C8-N9-O10 -67°; C8-N9-O10-H26 128° | 23.68

## O=C(OC(F)(F)F)[C@H]1[C@H]2CCCCC[C@@H]2[C@H]1Oc1ccnnc1

- 1: O1-C2-O3-C4 -4°; C2-O3-C4-F5 -60°; O1-C2-C8-C9 -18°; C15-C16-O17-C18 -175°; C16-O17-C18-C19 -5° | 0.00
- 2: O1-C2-O3-C4 -3°; C2-O3-C4-F5 -61°; O1-C2-C8-C9 -25°; C15-C16-O17-C18 -85°; C16-O17-C18-C19 179° | 4.60
- 3: O1-C2-O3-C4 2°; C2-O3-C4-F5 -62°; O1-C2-C8-C9 127°; C15-C16-O17-C18 180°; C16-O17-C18-C19 -3° | 6.51
- 4: O1-C2-O3-C4 4°; C2-O3-C4-F5 178°; O1-C2-C8-C9 137°; C15-C16-O17-C18 -179°; C16-O17-C18-C19 -180° | 7.05
- 5: O1-C2-O3-C4 -6°; C2-O3-C4-F5 -177°; O1-C2-C8-C9 -13°; C15-C16-O17-C18 -176°; C16-O17-C18-C19 179° | 8.38

## O=C(OC(F)(F)F)[C@H]1[C@@H]2CCCCC[C@H]2[C@H]1Oc1ccnnc1

- 1: O1-C2-O3-C4 -2°; C2-O3-C4-F5 -60°; O1-C2-C8-C9 8°; C15-C16-O17-C18 -90°; C16-O17-C18-C19 5° | 0.00
- 2: O1-C2-O3-C4 -4°; C2-O3-C4-F5 -178°; O1-C2-C8-C9 8°; C15-C16-O17-C18 -91°; C16-O17-C18-C19 3° | 2.74
- 3: O1-C2-O3-C4 2°; C2-O3-C4-F5 -62°; O1-C2-C8-C9 146°; C15-C16-O17-C18 178°; C16-O17-C18-C19 1° | 4.23
- 4: O1-C2-O3-C4 3°; C2-O3-C4-F5 179°; O1-C2-C8-C9 145°; C15-C16-O17-C18 179°; C16-O17-C18-C19 0° | 5.93
- 5: O1-C2-O3-C4 0°; C2-O3-C4-F5 -61°; O1-C2-C8-C9 -163°; C15-C16-O17-C18 -92°; C16-O17-C18-C19 3° | 8.81

## O=C(OC(F)(F)F)[C@H]1C[C@H](/N=C\n2cncn2)O1

- 1: O1-C2-O3-C4 2°; C2-O3-C4-F5 -62°; O1-C2-C8-C9 -87°; C9-C10-N11-C12 -171°; N11-C12-N13-C14 8° | 0.00
- 2: O1-C2-O3-C4 -1°; C2-O3-C4-F5 -180°; O1-C2-C8-C9 112°; C9-C10-N11-C12 77°; N11-C12-N13-C14 179° | 1.87
- 3: O1-C2-O3-C4 -3°; C2-O3-C4-F5 -179°; O1-C2-C8-C9 8°; C9-C10-N11-C12 78°; N11-C12-N13-C14 -180° | 4.88
- 4: O1-C2-O3-C4 0°; C2-O3-C4-F5 180°; O1-C2-C8-C9 51°; C9-C10-N11-C12 -173°; N11-C12-N13-C14 13° | 6.23

## O=C(OC(F)(F)F)[C@H]1C[C@@H](/N=C/n2cncn2)O1

- 1: O1-C2-O3-C4 3°; C2-O3-C4-F5 -62°; O1-C2-C8-C9 -92°; C9-C10-N11-C12 106°; N11-C12-N13-C14 0° | 0.00
- 2: O1-C2-O3-C4 2°; C2-O3-C4-F5 -62°; O1-C2-C8-C9 -95°; C9-C10-N11-C12 105°; N11-C12-N13-C14 178° | 10.57
- 3: O1-C2-O3-C4 -3°; C2-O3-C4-F5 -179°; O1-C2-C8-C9 42°; C9-C10-N11-C12 -137°; N11-C12-N13-C14 1° | 17.15
- 4: O1-C2-O3-C4 -4°; C2-O3-C4-F5 -179°; O1-C2-C8-C9 48°; C9-C10-N11-C12 -137°; N11-C12-N13-C14 2° | 17.15